Calculated bonds broken and formed (gas phase, 298.15 K, bond dissociation enthalpies in kcal/mol, machine-learned potential, ±0.6 kcal/mol)

O=CCC(=O)c1cccc(O)c1 + [H][H] (hydrogen) -> O=Cc1cccc(O)c1 + CC=O (acetaldehyde): ΔH -6.6 kcal/mol
  broken: C-C in O=CCC(=O)c1cccc(O)c1 75.9, H-H in [H][H] (hydrogen) 104.1
  formed: C-H in O=Cc1cccc(O)c1 91.3, C-H in CC=O (acetaldehyde) 95.3

O=Cc1cccc(C(=O)CF)c1 + F (hydrogen fluoride) -> FCF + O=Cc1cccc(C=O)c1: ΔH 7.6 kcal/mol
  broken: C-C in O=Cc1cccc(C(=O)CF)c1 82.1, F-H in F (hydrogen fluoride) 136.3
  formed: C-F in FCF 119.6, C-H in O=Cc1cccc(C=O)c1 91.2